## Computed binding of pairs of molecules (isolated molecules, best geometry found, against the relaxed molecules far apart, machine-learned potential, ±0.1 kcal/mol)

| pair | binding energy (kcal/mol) | closest contact |
| --- | --- | --- |
| N#CC[P@@H]CN with ethanol (CCO) | 6.2 | N···H 1.95 Å |